**Computed reaction enthalpies from bond strengths (isolated molecules, 298.15 K, bond dissociation enthalpies in kcal/mol, from a machine-learned potential, ±0.5 kcal/mol)**

C=CC(C)CC(C)(C)C + ClCl (chlorine) → CCl (chloromethane) + C=CC(Cl)CC(C)(C)C; broken C-C in C=CC(C)CC(C)(C)C 71.9, Cl-Cl in ClCl (chlorine) 57.8; formed C-Cl in CCl (chloromethane) 83.6, C-Cl in C=CC(Cl)CC(C)(C)C 68.0; ΔH 129.7 - 151.6 = -21.9 kcal/mol

CC#CCC(=O)NC + Cl (hydrogen chloride) → CC#CCl + CNC(C)=O (N-methylacetamide); broken C-C in CC#CCC(=O)NC 121.9, Cl-H in Cl (hydrogen chloride) 103.0; formed C-Cl in CC#CCl 109.7, C-H in CNC(C)=O (N-methylacetamide) 98.5; ΔH 224.9 - 208.2 = 16.7 kcal/mol

NC(O)C(=O)NC[N+](=O)[O-] + O (water) → NC(O)C(=O)NCO + O=[NH+][O-]; broken C-N in NC(O)C(=O)NC[N+](=O)[O-] 54.8, O-H in O (water) 118.6; formed C-O in NC(O)C(=O)NCO 92.2, N-H in O=[NH+][O-] 70.4; ΔH 173.4 - 162.6 = 10.8 kcal/mol